Enthalpies of isomers (computed, isolated molecules, 298.15 K)

**C12H15NO2 (±0.011 eV)**

isomer: enthalpy above the lowest of these (eV)
- COC[C@H]1NC(=O)[C@H]1Cc1ccccc1: 0.092
- COC[C@H]1NC(=O)[C@@H]1Cc1ccccc1: 0.000

**C12H12O (±0.01 eV)**

- C(/C=C\[C@H]1CO1)=C/c1ccccc1: 0.172
- C(/C=C/[C@H]1CO1)=C\c1ccccc1: 0.000
- C(=C/c1ccccc1)/C=C/[C@H]1CO1: 0.101
- C(=C/[C@H]1CO1)/C=C/c1ccccc1: 0.068

**C10H19NO (±0.01 eV)**

- CC[C@H]1CCC(=O)[C@@H](N(C)C)C1: 0.049
- CC[C@H]1CCC(=O)[C@H](N(C)C)C1: 0.000

**C9H7N5OS2 (±0.03 eV)**

- C[C@H](Sc1nsc(OC#N)n1)c1ncccn1: 0.000
- C=COc1ncc(/N=C/c2csnn2)nc1S: 0.670
- C#CN/C(=N\c1nccs1)c1nsc(CO)n1: 0.832

**C8H11ClOSi (±0.02 eV)**

- COc1ccc(C[SiH2]Cl)cc1: 1.307
- CO[SiH2]Cc1ccc(Cl)cc1: 1.398
- COc1ccc([SiH2]CCl)cc1: 2.725
- [SiH3]COCc1ccc(Cl)cc1: 3.232
- [SiH3][C@H](Cl)COc1ccccc1: 3.008
- O[C@H]([SiH3])Cc1ccc(Cl)cc1: 2.772
- Cl[SiH2]OCCc1ccccc1: 0.000
- Cc1ccc([SiH2]OCCl)cc1: 1.275

**C5H9N3O3S (±0.01 eV)**

- NC(=O)[C@H]1NCSC[C@H]1[N+](=O)[O-]: 0.302
- NC(=O)[C@H]1NCSC[C@@H]1[N+](=O)[O-]: 0.000

**C8H15NO (±0.009 eV)**

- NC[C@H]1C[C@@H](C2CC2)CO1: 0.011
- NC[C@H]1C[C@H](C2CC2)CO1: 0.000

**C5H9NO2 (±0.008 eV)**

- NC(=O)C/C=C/CO: 0.071
- NC(=O)C/C=C\CO: 0.000